## Reaction energies (calculated, gas phase, 298.15 K, machine-learned potential, ±3 kJ/mol)

| reaction | type | reaction enthalpy (kJ/mol) |
| --- | --- | --- |
| c1nc2cnncc2s1 + ClCl → Clc1nc2cnncc2s1 + Cl | chlorination of the aromatic ring | -112 |
| c1ncc2c(n1)CCS2 + OO → O=S1CCc2ncncc21 + O | oxidation of the sulfur atom with hydrogen peroxide | -196 |
| c1ncc2c(n1)NCC2 + ClCl → ClC1Cc2cncnc2N1 + Cl | chlorination of a saturated carbon | -139 |
| c1ncc2c(n1)NCN2 + ClCl → Clc1ncnc2c1NCN2 + Cl | chlorination of the aromatic ring | -135 |
| c1ncc2c(n1)SCC2 + O[N+](=O)[O-] → O=[N+]([O-])c1ncnc2c1CCS2 + O | nitration of the aromatic ring with nitric acid | -114 |
| c1ncc2ncsc2n1 + O[N+](=O)[O-] → O=[N+]([O-])c1ncnc2scnc12 + O | nitration of the aromatic ring with nitric acid | -93 |
| c1ncc2nnoc2n1 + ClCl → Clc1ncc2nnoc2n1 + Cl | chlorination of the aromatic ring | -118 |
| c1ncc2nnsc2n1 + O[N+](=O)[O-] → O=[N+]([O-])c1ncnc2snnc12 + O | nitration of the aromatic ring with nitric acid | -85 |
| c1ncc2nocc2n1 + ClCl → Clc1ncnc2conc12 + Cl | chlorination of the aromatic ring | -126 |
| c1ncc2nonc2n1 + ClCl → Clc1ncc2nonc2n1 + Cl | chlorination of the aromatic ring | -119 |
| c1ncc2nscc2n1 + ClCl → Clc1ncc2nscc2n1 + Cl | chlorination of the aromatic ring | -122 |